# Bond lengths and angles (computed, gas phase, atoms numbered as in the SMILES, hydrogens last)

## N[C@]1(NC[C@H]2CC[C@H]3CNC[C@@H]3C2)CCSCNC1

bond	length (Å)
N1-C2	1.459
C2-N3	1.455
N3-C4	1.456
C4-C5	1.521
C5-C6	1.528
C6-C7	1.541
C7-C8	1.527
C8-C9	1.520
C9-N10	1.476
N10-C11	1.479
C11-C12	1.524
C12-C13	1.526
C2-C14	1.534
C14-C15	1.524
C15-S16	1.812
S16-C17	1.817
C17-N18	1.446
N18-C19	1.461
C19-C2	1.540
C13-C5	1.541
C12-C8	1.524
N1-H20	1.013
N1-H21	1.012
N3-H22	1.013
C4-H23	1.100
C4-H24	1.092
C5-H25	1.097
C6-H26	1.094
C6-H27	1.092
C7-H28	1.091
C7-H29	1.093
C8-H30	1.096
C9-H31	1.096
C9-H32	1.090
N10-H33	1.007
C11-H34	1.094
C11-H35	1.090
C12-H36	1.097
C13-H37	1.091
C13-H38	1.093
C14-H39	1.091
C14-H40	1.093
C15-H41	1.089
C15-H42	1.089
C17-H43	1.089
C17-H44	1.097
N18-H45	1.009
C19-H46	1.094
C19-H47	1.091

angle	value (degrees)
N1-C2-N3	106.8
N1-C2-C14	106.5
N1-C2-C19	111.2
N3-C2-C14	114.5
N3-C2-C19	105.4
C14-C2-C19	112.4
C2-N3-C4	117.2
N3-C4-C5	110.4
C4-C5-C6	111.1
C4-C5-C13	111.4
C6-C5-C13	110.4
C5-C6-C7	111.9
C6-C7-C8	110.7
C7-C8-C9	117.6

## N[C@]1(NC[C@@H]2CC[C@H]3CNC[C@H]3C2)CCSCNC1

bond	length (Å)
N1-C2	1.472
C2-N3	1.458
N3-C4	1.459
C4-C5	1.522
C5-C6	1.525
C6-C7	1.523
C7-C8	1.527
C8-C9	1.522
C9-N10	1.468
N10-C11	1.474
C11-C12	1.537
C12-C13	1.525
C2-C14	1.538
C14-C15	1.528
C15-S16	1.810
S16-C17	1.833
C17-N18	1.433
N18-C19	1.449
C19-C2	1.534
C13-C5	1.527
C12-C8	1.535
N1-H20	1.013
N1-H21	1.014
N3-H22	1.015
C4-H23	1.092
C4-H24	1.100
C5-H25	1.097
C6-H26	1.096
C6-H27	1.092
C7-H28	1.093
C7-H29	1.092
C8-H30	1.092
C9-H31	1.097
C9-H32	1.091
N10-H33	1.008
C11-H34	1.092
C11-H35	1.093
C12-H36	1.093
C13-H37	1.091
C13-H38	1.096
C14-H39	1.090
C14-H40	1.093
C15-H41	1.092
C15-H42	1.089
C17-H43	1.089
C17-H44	1.089
N18-H45	1.011
C19-H46	1.092
C19-H47	1.092

angle	value (degrees)
N1-C2-N3	110.5
N1-C2-C14	113.1
N1-C2-C19	105.0
N3-C2-C14	108.3
N3-C2-C19	106.1
C14-C2-C19	113.7
C2-N3-C4	116.8
N3-C4-C5	111.0
C4-C5-C6	110.6
C4-C5-C13	111.5
C6-C5-C13	109.9
C5-C6-C7	111.0
C6-C7-C8	111.9
C7-C8-C9	111.7

## N[C@]1(NO)CCC[C@H](C=O)C1

bond	length (Å)
N1-C2	1.452
C2-N3	1.478
N3-O4	1.439
C2-C5	1.527
C5-C6	1.523
C6-C7	1.524
C7-C8	1.532
C8-C9	1.503
C9=O10	1.208
C8-C11	1.521
C11-C2	1.526
N1-H12	1.013
N1-H13	1.013
N3-H14	1.017
O4-H15	0.959
C5-H16	1.091
C5-H17	1.091
C6-H18	1.092
C6-H19	1.091
C7-H20	1.095
C7-H21	1.092
C8-H22	1.096
C9-H23	1.107
C11-H24	1.094
C11-H25	1.091

angle	value (degrees)
N1-C2-N3	114.4
N1-C2-C5	108.3
N1-C2-C11	108.8
N3-C2-C5	108.8
N3-C2-C11	105.9
C5-C2-C11	110.5
C2-N3-O4	108.1
C2-C5-C6	112.6
C5-C6-C7	110.7
C6-C7-C8	110.4
C7-C8-C9	109.9
C7-C8-C11	111.2
C9-C8-C11	112.1
C8-C9-O10	125.0

## N[C@]1(NO)CCC[C@@H](C=O)C1

bond	length (Å)
N1-C2	1.453
C2-N3	1.474
N3-O4	1.440
C2-C5	1.526
C5-C6	1.525
C6-C7	1.524
C7-C8	1.519
C8-C9	1.502
C9=O10	1.208
C8-C11	1.531
C11-C2	1.527
N1-H12	1.013
N1-H13	1.013
N3-H14	1.017
O4-H15	0.959
C5-H16	1.092
C5-H17	1.094
C6-H18	1.091
C6-H19	1.090
C7-H20	1.093
C7-H21	1.090
C8-H22	1.096
C9-H23	1.107
C11-H24	1.093
C11-H25	1.092

angle	value (degrees)
N1-C2-N3	114.6
N1-C2-C5	109.7
N1-C2-C11	108.7
N3-C2-C5	105.7
N3-C2-C11	107.9
C5-C2-C11	110.2
C2-N3-O4	108.0
C2-C5-C6	112.2
C5-C6-C7	111.0
C6-C7-C8	110.4
C7-C8-C9	113.0
C7-C8-C11	111.2
C9-C8-C11	109.0
C8-C9-O10	125.0

## N[C@]1(NS(=O)(=O)[C@H]2CCCCCCS2)CCC[C@H](CO)C1

bond	length (Å)
N1-C2	1.456
C2-N3	1.488
N3-S4	1.637
S4=O5	1.428
S4=O6	1.432
S4-C7	1.791
C7-C8	1.537
C8-C9	1.530
C9-C10	1.527
C10-C11	1.528
C11-C12	1.533
C12-C13	1.536
C13-S14	1.814
C2-C15	1.528
C15-C16	1.523
C16-C17	1.527
C17-C18	1.532
C18-C19	1.531
C19-O20	1.409
C18-C21	1.537
C21-C2	1.532
S14-C7	1.816
N1-H22	1.013
N1-H23	1.015
N3-H24	1.011
C7-H25	1.090
C8-H26	1.086
C8-H27	1.090
C9-H28	1.094
C9-H29	1.093
C10-H30	1.093
C10-H31	1.092
C11-H32	1.093
C11-H33	1.093
C12-H34	1.091
C12-H35	1.088
C13-H36	1.091
C13-H37	1.090
C15-H38	1.095
C15-H39	1.093
C16-H40	1.088
C16-H41	1.091
C17-H42	1.095
C17-H43	1.091
C18-H44	1.096
C19-H45	1.098
C19-H46	1.091
O20-H47	0.972
C21-H48	1.093
C21-H49	1.093

angle	value (degrees)
N1-C2-N3	113.4
N1-C2-C15	109.6
N1-C2-C21	110.0
N3-C2-C15	105.0
N3-C2-C21	109.0
C15-C2-C21	109.7
C2-N3-S4	123.8
N3-S4-O5	106.4
N3-S4-O6	109.4
N3-S4-C7	102.3
O5-S4-O6	121.0
O5-S4-C7	108.5
O6-S4-C7	107.7
S4-C7-C8	111.5

## N[C@]1(NS(=O)(=O)[C@@H]2CCCCCCS2)CCC[C@H](CO)C1

bond	length (Å)
N1-C2	1.459
C2-N3	1.482
N3-S4	1.627
S4=O5	1.435
S4=O6	1.427
S4-C7	1.798
C7-C8	1.528
C8-C9	1.527
C9-C10	1.532
C10-C11	1.546
C11-C12	1.529
C12-C13	1.522
C13-S14	1.813
C2-C15	1.532
C15-C16	1.523
C16-C17	1.529
C17-C18	1.535
C18-C19	1.528
C19-O20	1.426
C18-C21	1.537
C21-C2	1.530
S14-C7	1.814
N1-H22	1.015
N1-H23	1.015
N3-H24	1.013
C7-H25	1.088
C8-H26	1.091
C8-H27	1.092
C9-H28	1.094
C9-H29	1.091
C10-H30	1.090
C10-H31	1.091
C11-H32	1.091
C11-H33	1.094
C12-H34	1.094
C12-H35	1.093
C13-H36	1.091
C13-H37	1.092
C15-H38	1.093
C15-H39	1.089
C16-H40	1.090
C16-H41	1.091
C17-H42	1.094
C17-H43	1.093
C18-H44	1.095
C19-H45	1.090
C19-H46	1.093
O20-H47	0.959
C21-H48	1.094
C21-H49	1.093

angle	value (degrees)
N1-C2-N3	110.7
N1-C2-C15	113.6
N1-C2-C21	109.9
N3-C2-C15	107.9
N3-C2-C21	104.9
C15-C2-C21	109.5
C2-N3-S4	122.8
N3-S4-O5	107.0
N3-S4-O6	107.3
N3-S4-C7	107.2
O5-S4-O6	120.8
O5-S4-C7	107.1
O6-S4-C7	106.8
S4-C7-C8	109.1